# Calculated conformers (gas phase, atoms numbered as in the SMILES, hydrogens last, ±0.4 kJ/mol)

## C/N=C(\C[Si](C)(C)C)C(=O)OC

conformer: shape | relative energy (kJ/mol)
1: N2-C3-C4-Si5 99°; C3-C4-Si5-C6 -67°; N2-C3-C9-O10 157°; C3-C9-O11-C12 179° | 0.00
2: N2-C3-C4-Si5 -94°; C3-C4-Si5-C6 -113°; N2-C3-C9-O10 157°; C3-C9-O11-C12 178° | 1.36
3: N2-C3-C4-Si5 100°; C3-C4-Si5-C6 59°; N2-C3-C9-O10 -31°; C3-C9-O11-C12 179° | 7.21

## C/N=C(\C[Si](C)(C)C)C(C)=O

1: N2-C3-C4-Si5 96°; C3-C4-Si5-C6 -65°; N2-C3-C9-C10 -7° | 0.00
2: N2-C3-C4-Si5 -96°; C3-C4-Si5-C6 71°; N2-C3-C9-C10 5° | 0.05
3: N2-C3-C4-Si5 96°; C3-C4-Si5-C6 -128°; N2-C3-C9-C10 8° | 1.05

## C/N=C(/C[Si](C)(C)C)C(F)(F)F

1: N2-C3-C4-Si5 -89°; C3-C4-Si5-C6 -59°; N2-C3-C9-F10 180° | 0.00
2: N2-C3-C4-Si5 94°; C3-C4-Si5-C6 -171°; N2-C3-C9-F10 175° | 0.28
3: N2-C3-C4-Si5 1°; C3-C4-Si5-C6 -63°; N2-C3-C9-F10 180° | 3.37
4: N2-C3-C4-Si5 -1°; C3-C4-Si5-C6 -61°; N2-C3-C9-F10 65° | 3.46

## C/N=C(\C[Si](C)(C)C)C(F)(F)F

1: N2-C3-C4-Si5 88°; C3-C4-Si5-C6 -131°; N2-C3-C9-F10 113° | 0.00
2: N2-C3-C4-Si5 -100°; C3-C4-Si5-C6 162°; N2-C3-C9-F10 -154° | 1.85

## C/N=C(/C[Si](C)(C)C)C(F)F

1: N2-C3-C4-Si5 84°; C3-C4-Si5-C6 -73°; N2-C3-C9-F10 -170° | 0.00
2: N2-C3-C4-Si5 -97°; C3-C4-Si5-C6 -70°; N2-C3-C9-F10 77° | 0.22
3: N2-C3-C4-Si5 82°; C3-C4-Si5-C6 45°; N2-C3-C9-F10 -163° | 0.96
4: N2-C3-C4-Si5 94°; C3-C4-Si5-C6 -60°; N2-C3-C9-F10 65° | 3.23
5: N2-C3-C4-Si5 6°; C3-C4-Si5-C6 178°; N2-C3-C9-F10 -88° | 3.53

## C/N=C(/C[Si](C)(C)C)NC(C)=O

1: N2-C3-C4-Si5 91°; C3-C4-Si5-C6 24°; N2-C3-N9-C10 -171°; C3-N9-C10-C11 180° | 0.00
2: N2-C3-C4-Si5 90°; C3-C4-Si5-C6 -90°; N2-C3-N9-C10 -173°; C3-N9-C10-C11 -174° | 0.15
3: N2-C3-C4-Si5 -3°; C3-C4-Si5-C6 -179°; N2-C3-N9-C10 -178°; C3-N9-C10-C11 178° | 7.49
4: N2-C3-C4-Si5 -12°; C3-C4-Si5-C6 -175°; N2-C3-N9-C10 -164°; C3-N9-C10-C11 5° | 15.97